Conformers, calculated (gas phase, atoms numbered as in the SMILES, hydrogens last, ±0.1 kcal/mol)

**C=C[C@@H](N/C=C\C=O)c1ccc(Cl)cc1**

{"conformer": "1", "shape": "C1-C2-C3-N4 1°; C2-C3-N4-C5 -92°; C3-N4-C5-C6 170°; C5-C6-C7-O8 1°; C2-C3-C9-C10 124°; hydrogen bond N4-H···O8 1.87 Å", "relative_energy_kcal_per_mol": 0.00}
{"conformer": "2", "shape": "C1-C2-C3-N4 -5°; C2-C3-N4-C5 87°; C3-N4-C5-C6 -167°; C5-C6-C7-O8 -1°; C2-C3-C9-C10 156°; hydrogen bond N4-H···O8 1.88 Å", "relative_energy_kcal_per_mol": 0.15}
{"conformer": "3", "shape": "C1-C2-C3-N4 122°; C2-C3-N4-C5 -43°; C3-N4-C5-C6 -171°; C5-C6-C7-O8 -1°; C2-C3-C9-C10 91°; hydrogen bond N4-H···O8 1.88 Å", "relative_energy_kcal_per_mol": 0.20}
{"conformer": "4", "shape": "C1-C2-C3-N4 -126°; C2-C3-N4-C5 36°; C3-N4-C5-C6 172°; C5-C6-C7-O8 0°; C2-C3-C9-C10 -96°; hydrogen bond N4-H···O8 1.88 Å", "relative_energy_kcal_per_mol": 0.26}
{"conformer": "5", "shape": "C1-C2-C3-N4 118°; C2-C3-N4-C5 171°; C3-N4-C5-C6 171°; C5-C6-C7-O8 1°; C2-C3-C9-C10 100°; hydrogen bond N4-H···O8 1.90 Å", "relative_energy_kcal_per_mol": 0.36}

**N#Cc1ccnc([P@@](CN)COC(F)(F)F)c1**

{"conformer": "1", "shape": "N6-C7-P8-C9 -150°; C7-P8-C9-N10 -82°; P8-C9-N10-H22 179°; C7-P8-C11-O12 -57°; P8-C11-O12-C13 170°", "relative_energy_kcal_per_mol": 0.00}
{"conformer": "2", "shape": "N6-C7-P8-C9 19°; C7-P8-C9-N10 57°; P8-C9-N10-H22 168°; C7-P8-C11-O12 82°; P8-C11-O12-C13 -172°", "relative_energy_kcal_per_mol": 1.24}
{"conformer": "3", "shape": "N6-C7-P8-C9 -160°; C7-P8-C9-N10 169°; P8-C9-N10-H22 -170°; C7-P8-C11-O12 -53°; P8-C11-O12-C13 173°", "relative_energy_kcal_per_mol": 1.26}
{"conformer": "4", "shape": "N6-C7-P8-C9 19°; C7-P8-C9-N10 53°; P8-C9-N10-H22 162°; C7-P8-C11-O12 176°; P8-C11-O12-C13 174°", "relative_energy_kcal_per_mol": 1.52}
{"conformer": "5", "shape": "N6-C7-P8-C9 21°; C7-P8-C9-N10 169°; P8-C9-N10-H22 75°; C7-P8-C11-O12 -47°; P8-C11-O12-C13 -175°", "relative_energy_kcal_per_mol": 1.60}

**N#Cc1cc(C(=O)CCl)cc(C(F)(F)[N+](=O)[O-])c1**

{"conformer": "1", "shape": "C4-C5-C6-O7 5°; C5-C6-C8-Cl9 66°; C10-C11-C12-F13 -35°; C11-C12-N15-O16 92°", "relative_energy_kcal_per_mol": 0.00}
{"conformer": "2", "shape": "C4-C5-C6-O7 -174°; C5-C6-C8-Cl9 67°; C10-C11-C12-F13 150°; C11-C12-N15-O16 93°", "relative_energy_kcal_per_mol": 0.29}
{"conformer": "3", "shape": "C4-C5-C6-O7 -170°; C5-C6-C8-Cl9 64°; C10-C11-C12-F13 -27°; C11-C12-N15-O16 84°", "relative_energy_kcal_per_mol": 0.35}
{"conformer": "4", "shape": "C4-C5-C6-O7 2°; C5-C6-C8-Cl9 180°; C10-C11-C12-F13 35°; C11-C12-N15-O16 -97°", "relative_energy_kcal_per_mol": 1.34}
{"conformer": "5", "shape": "C4-C5-C6-O7 -178°; C5-C6-C8-Cl9 180°; C10-C11-C12-F13 -27°; C11-C12-N15-O16 83°", "relative_energy_kcal_per_mol": 1.65}

**O=C(O)CC/C(=N/O)B(O)O**

{"conformer": "1", "shape": "O1-C2-O3-H12 -1°; O1-C2-C4-C5 76°; C2-C4-C5-C6 -179°; C4-C5-C6-N7 107°; C6-N7-O8-H17 -179°; hydrogen bond O10-H···O8 1.89 Å", "relative_energy_kcal_per_mol": 0.00}
{"conformer": "2", "shape": "O1-C2-O3-H12 0°; O1-C2-C4-C5 -121°; C2-C4-C5-C6 -179°; C4-C5-C6-N7 -104°; C6-N7-O8-H17 1°; hydrogen bond O8-H···O10 1.83 Å", "relative_energy_kcal_per_mol": 9.49}
{"conformer": "3", "shape": "O1-C2-O3-H12 179°; O1-C2-C4-C5 117°; C2-C4-C5-C6 138°; C4-C5-C6-N7 110°; C6-N7-O8-H17 0°; hydrogen bond O3-H···O11 1.99 Å; hydrogen bond O8-H···O10 1.85 Å", "relative_energy_kcal_per_mol": 13.05}

**O=C(O)CC/C(=N\O)B(O)O**

{"conformer": "1", "shape": "O1-C2-O3-H12 0°; O1-C2-C4-C5 7°; C2-C4-C5-C6 76°; C4-C5-C6-N7 77°; C6-N7-O8-H17 178°; hydrogen bond O10-H···O1 1.89 Å", "relative_energy_kcal_per_mol": 0.00}
{"conformer": "2", "shape": "O1-C2-O3-H12 3°; O1-C2-C4-C5 -96°; C2-C4-C5-C6 65°; C4-C5-C6-N7 -98°; C6-N7-O8-H17 179°", "relative_energy_kcal_per_mol": 2.04}
{"conformer": "3", "shape": "O1-C2-O3-H12 -2°; O1-C2-C4-C5 94°; C2-C4-C5-C6 -63°; C4-C5-C6-N7 101°; C6-N7-O8-H17 -179°", "relative_energy_kcal_per_mol": 2.06}
{"conformer": "4", "shape": "O1-C2-O3-H12 0°; O1-C2-C4-C5 -142°; C2-C4-C5-C6 64°; C4-C5-C6-N7 77°; C6-N7-O8-H17 179°; hydrogen bond O11-H···N7 2.30 Å", "relative_energy_kcal_per_mol": 3.30}
{"conformer": "5", "shape": "O1-C2-O3-H12 0°; O1-C2-C4-C5 -1°; C2-C4-C5-C6 -179°; C4-C5-C6-N7 -81°; C6-N7-O8-H17 -178°", "relative_energy_kcal_per_mol": 7.98}

**CC(C)C[C@@H](O)CCc1ccccc1**

{"conformer": "1", "shape": "C1-C2-C4-C5 180°; C2-C4-C5-O6 179°; C4-C5-O6-H25 -54°; C4-C5-C7-C8 180°; C5-C7-C8-C9 -62°", "relative_energy_kcal_per_mol": 0.00}
{"conformer": "2", "shape": "C1-C2-C4-C5 -56°; C2-C4-C5-O6 -179°; C4-C5-O6-H25 -157°; C4-C5-C7-C8 -174°; C5-C7-C8-C9 -54°", "relative_energy_kcal_per_mol": 0.58}
{"conformer": "3", "shape": "C1-C2-C4-C5 61°; C2-C4-C5-O6 55°; C4-C5-O6-H25 57°; C4-C5-C7-C8 176°; C5-C7-C8-C9 179°", "relative_energy_kcal_per_mol": 0.85}
{"conformer": "4", "shape": "C1-C2-C4-C5 -57°; C2-C4-C5-O6 -179°; C4-C5-O6-H25 -54°; C4-C5-C7-C8 -179°; C5-C7-C8-C9 179°", "relative_energy_kcal_per_mol": 1.00}
{"conformer": "5", "shape": "C1-C2-C4-C5 178°; C2-C4-C5-O6 -178°; C4-C5-O6-H25 -173°; C4-C5-C7-C8 -55°; C5-C7-C8-C9 -176°", "relative_energy_kcal_per_mol": 1.32}